# Calculated bond strengths (gas phase, 298.15 K, machine-learned potential, ±0.5 kcal/mol)

## COc1ccc2cc([N+](=O)[O-])oc2c1

bond  radicals formed                                          bond dissociation enthalpy (kcal/mol)
C-O   methyl radical ([CH3]) + [O]c1ccc2cc([N+](=O)[O-])oc2c1  64.5
C-O   methoxy radical (C[O]) + O=[N+]([O-])c1cc2cc[c]cc2o1     102.9
C-H   [CH2]Oc1ccc2cc([N+](=O)[O-])oc2c1 + hydrogen atom ([H])  98.3
C-H   COc1[c]cc2cc([N+](=O)[O-])oc2c1 + hydrogen atom ([H])    114.2
C-H   COc1c[c]c2cc([N+](=O)[O-])oc2c1 + hydrogen atom ([H])    114.1
C-H   COc1ccc2[c]c([N+](=O)[O-])oc2c1 + hydrogen atom ([H])    122.0
C-H   COc1[c]c2oc([N+](=O)[O-])cc2cc1 + hydrogen atom ([H])    116.1
C-N   COc1ccc2c[c]oc2c1 + O=[N+][O-]                           75.8

## CC(C)(C)c1cc(C2CC2)no1

bond  radicals formed                                   bond dissociation enthalpy (kcal/mol)
C-C   methyl radical ([CH3]) + C[C](C)c1cc(C2CC2)no1    75.0
C-C   tert-butyl radical (C[C](C)C) + [c]1cc(C2CC2)no1  108.4
C-C   CC(C)(C)c1c[c]no1 + [CH]1CC1                      118.0
C-H   [CH2]C(C)(C)c1cc(C2CC2)no1 + hydrogen atom ([H])  102.7
C-H   CC(C)(C)c1[c]c(C2CC2)no1 + hydrogen atom ([H])    120.0
C-H   CC(C)(C)c1cc([C]2CC2)no1 + hydrogen atom ([H])    101.6
C-H   CC(C)(C)c1cc(C2[CH]C2)no1 + hydrogen atom ([H])   108.9

## C=Cc1cc(C(=O)O)ccn1

bond  radicals formed                               bond dissociation enthalpy (kcal/mol)
C-C   vinyl radical ([CH]=C) + O=C(O)c1c[c]ncc1     113.1
C-C   C=Cc1c[c]ccn1 + O=[C]O                        104.7
C-O   C=Cc1cc([C]=O)ccn1 + hydroxyl radical ([OH])  110.3
C-H   [CH]=Cc1cc(C(=O)O)ccn1 + hydrogen atom ([H])  111.5
C-H   C=[C]c1cc(C(=O)O)ccn1 + hydrogen atom ([H])   110.8
C-H   C=Cc1[c]c(C(=O)O)ccn1 + hydrogen atom ([H])   113.9
O-H   C=Cc1cc(C([O])=O)ccn1 + hydrogen atom ([H])   110.3
C-H   C=Cc1cc(C(=O)O)[c]cn1 + hydrogen atom ([H])   115.0
C-H   C=Cc1cc(C(=O)O)c[c]n1 + hydrogen atom ([H])   107.3